**Electron affinities of radicals, calculated (gas phase, 298.15 K, from a machine-learned potential, ±2 kJ/mol)**

radical: anion; electron affinity (kJ/mol)
[O]CCC#CCC1CC1: [O-]CCC#CCC1CC1; 201
[O]CCC#CCC(F)(F)F: [O-]CCC#CCC(F)(F)F; 214